**Bond lengths and angles, computed (gas phase, atoms numbered as in the SMILES, hydrogens last)**

**Cn1ccc(S(=O)(=O)[C@H]2CC[C@@]3(N)CCC[C@H]3[C@H]2S(C)(=O)=O)c1**

bond: length (Å)
C1-N2: 1.448
N2:C3: 1.375
C3:C4: 1.371
C4:C5: 1.421
C5-S6: 1.728
S6=O7: 1.439
S6=O8: 1.436
S6-C9: 1.807
C9-C10: 1.533
C10-C11: 1.527
C11-C12: 1.531
C12-N13: 1.459
C12-C14: 1.532
C14-C15: 1.531
C15-C16: 1.548
C16-C17: 1.541
C17-C18: 1.524
C18-S19: 1.801
S19-C20: 1.763
S19=O21: 1.439
S19=O22: 1.438
C5:C23: 1.378
C23:N2: 1.357
C18-C9: 1.531
C17-C12: 1.546
C1-H24: 1.088
C1-H25: 1.086
C1-H26: 1.087
C3-H27: 1.076
C4-H28: 1.077
C9-H29: 1.091
C10-H30: 1.091
C10-H31: 1.091
C11-H32: 1.094
C11-H33: 1.088
N13-H34: 1.012
N13-H35: 1.013
C14-H36: 1.091
C14-H37: 1.094
C15-H38: 1.088
C15-H39: 1.089
C16-H40: 1.088
C16-H41: 1.087
C17-H42: 1.095
C18-H43: 1.099
C20-H44: 1.085
C20-H45: 1.088
C20-H46: 1.083
C23-H47: 1.076

angle: value (degrees)
C1-N2-C3: 125.0
C1-N2-C23: 125.5
C3-N2-C23: 109.5
N2-C3-C4: 108.8
C3-C4-C5: 106.0
C4-C5-S6: 127.2
C4-C5-C23: 108.3
S6-C5-C23: 124.5
C5-S6-O7: 107.5
C5-S6-O8: 108.7
C5-S6-C9: 101.4
O7-S6-O8: 118.9
O7-S6-C9: 110.5
O8-S6-C9: 108.4

**CC(=O)[C@H]1OCCC[C@@H]1O**

bond: length (Å)
C1-C2: 1.499
C2=O3: 1.215
C2-C4: 1.522
C4-O5: 1.413
O5-C6: 1.422
C6-C7: 1.515
C7-C8: 1.523
C8-C9: 1.516
C9-O10: 1.410
C9-C4: 1.530
C1-H11: 1.089
C1-H12: 1.085
C1-H13: 1.089
C4-H14: 1.103
C6-H15: 1.097
C6-H16: 1.087
C7-H17: 1.091
C7-H18: 1.092
C8-H19: 1.089
C8-H20: 1.093
C9-H21: 1.097
O10-H22: 0.965

angle: value (degrees)
C1-C2-O3: 122.2
C1-C2-C4: 117.3
O3-C2-C4: 120.4
C2-C4-O5: 107.4
C2-C4-C9: 112.6
O5-C4-C9: 112.0
C4-O5-C6: 111.9
O5-C6-C7: 111.0
C6-C7-C8: 109.7
C7-C8-C9: 110.8
C8-C9-O10: 107.9
C8-C9-C4: 109.6
O10-C9-C4: 110.9

**CS[C@H]1CNc2nc(Br)nc(O)c2[C@@H]1C=O**

bond: length (Å)
C1-S2: 1.801
S2-C3: 1.814
C3-C4: 1.525
C4-N5: 1.449
N5-C6: 1.347
C6:N7: 1.348
N7:C8: 1.313
C8-Br9: 1.888
C8:N10: 1.325
N10:C11: 1.332
C11-O12: 1.344
C11:C13: 1.383
C13-C14: 1.505
C14-C15: 1.520
C15=O16: 1.207
C14-C3: 1.528
C13:C6: 1.402
C1-H17: 1.087
C1-H18: 1.088
C1-H19: 1.088
C3-H20: 1.089
C4-H21: 1.087
C4-H22: 1.093
N5-H23: 1.005
O12-H24: 0.965
C14-H25: 1.095
C15-H26: 1.103

angle: value (degrees)
C1-S2-C3: 98.9
S2-C3-C4: 108.8
S2-C3-C14: 111.9
C4-C3-C14: 110.0
C3-C4-N5: 109.9
C4-N5-C6: 121.3
N5-C6-N7: 116.9
N5-C6-C13: 120.6
N7-C6-C13: 122.5
C6-N7-C8: 115.2
N7-C8-Br9: 115.8
N7-C8-N10: 129.0
Br9-C8-N10: 115.2
C8-N10-C11: 114.2

**O=C(O)/C=C/C(=O)OCC1CCC1**

bond: length (Å)
O1=C2: 1.204
C2-O3: 1.347
C2-C4: 1.480
C4=C5: 1.333
C5-C6: 1.484
C6=O7: 1.205
C6-O8: 1.338
O8-C9: 1.440
C9-C10: 1.503
C10-C11: 1.545
C11-C12: 1.545
C12-C13: 1.545
C13-C10: 1.545
O3-H14: 0.965
C4-H15: 1.080
C5-H16: 1.081
C9-H17: 1.090
C9-H18: 1.090
C10-H19: 1.092
C11-H20: 1.089
C11-H21: 1.088
C12-H22: 1.089
C12-H23: 1.087
C13-H24: 1.088
C13-H25: 1.089

angle: value (degrees)
O1-C2-O3: 123.1
O1-C2-C4: 125.6
O3-C2-C4: 111.3
C2-C4-C5: 120.1
C4-C5-C6: 120.2
C5-C6-O7: 125.0
C5-C6-O8: 110.6
O7-C6-O8: 124.4
C6-O8-C9: 115.0
O8-C9-C10: 108.2
C9-C10-C11: 119.9
C9-C10-C13: 119.8
C11-C10-C13: 88.3
C10-C11-C12: 88.0

**C[Si](C)(C)[C@H](O)C(=O)CS(C)(=O)=O**

bond: length (Å)
C1-Si2: 1.866
Si2-C3: 1.859
Si2-C4: 1.860
Si2-C5: 1.919
C5-O6: 1.419
C5-C7: 1.498
C7=O8: 1.215
C7-C9: 1.521
C9-S10: 1.782
S10-C11: 1.761
S10=O12: 1.430
S10=O13: 1.442
C1-H14: 1.092
C1-H15: 1.091
C1-H16: 1.091
C3-H17: 1.089
C3-H18: 1.091
C3-H19: 1.090
C4-H20: 1.090
C4-H21: 1.091
C4-H22: 1.090
C5-H23: 1.096
O6-H24: 0.966
C9-H25: 1.089
C9-H26: 1.087
C11-H27: 1.088
C11-H28: 1.086
C11-H29: 1.086

angle: value (degrees)
C1-Si2-C3: 111.1
C1-Si2-C4: 111.2
C1-Si2-C5: 107.2
C3-Si2-C4: 112.0
C3-Si2-C5: 106.2
C4-Si2-C5: 108.9
Si2-C5-O6: 106.1
Si2-C5-C7: 109.6
O6-C5-C7: 114.1
C5-C7-O8: 122.5
C5-C7-C9: 117.6
O8-C7-C9: 119.9
C7-C9-S10: 109.8
C9-S10-C11: 103.9

**C#Cc1cccc(NC(=O)C[N+](=O)[O-])c1**

bond: length (Å)
C1#C2: 1.207
C2-C3: 1.431
C3:C4: 1.398
C4:C5: 1.386
C5:C6: 1.392
C6:C7: 1.394
C7-N8: 1.409
N8-C9: 1.352
C9=O10: 1.214
C9-C11: 1.533
C11-N12: 1.491
N12=O13: 1.215
N12-O14: 1.229
C7:C15: 1.394
C15:C3: 1.393
C1-H16: 1.062
C4-H17: 1.080
C5-H18: 1.080
C6-H19: 1.076
N8-H20: 1.010
C11-H21: 1.082
C11-H22: 1.088
C15-H23: 1.082

angle: value (degrees)
C1-C2-C3: 180.0
C2-C3-C4: 120.6
C2-C3-C15: 119.9
C4-C3-C15: 119.6
C3-C4-C5: 119.5
C4-C5-C6: 121.5
C5-C6-C7: 118.9
C6-C7-N8: 123.5
C6-C7-C15: 120.2
N8-C7-C15: 116.3
C7-N8-C9: 127.8
N8-C9-O10: 126.7
N8-C9-C11: 115.8
O10-C9-C11: 117.5